## Bonds broken and formed, computed (isolated molecules, 298.15 K, bond dissociation enthalpies in kJ/mol, machine-learned potential, ±3 kJ/mol)

O=C(Nc1ccccc1)c1ccc(C(F)F)cc1 + Cl -> FC(F)c1ccc(Cl)cc1 + O=CNc1ccccc1
Broken: C-C in O=C(Nc1ccccc1)c1ccc(C(F)F)cc1 420.1, Cl-H in Cl 431.1
Formed: C-Cl in FC(F)c1ccc(Cl)cc1 404.6, C-H in O=CNc1ccccc1 392.8
ΔH = 851.2 - 797.4 = 53.8 kJ/mol